**Computed effects of one substituent (isolated molecules, 298.15 K, ±2 kJ/mol)**

Bond dissociation enthalpy

substituent     molecule          product                    bond dissociation enthalpy (kJ/mol)
methylthio      CCC(=O)SC         C[CH]C(=O)SC + [H]         384.0
carboxymethyl   CCC(=O)CC(=O)O    C[CH]C(=O)CC(=O)O + [H]    379.1
methoxymethyl   CCC(=O)COC        C[CH]C(=O)COC + [H]        379.0
carboxy         CCC(=O)C(=O)O     C[CH]C(=O)C(=O)O + [H]     372.3
methylsulfinyl  CCC(=O)S(C)=O     C[CH]C(=O)S(C)=O + [H]     376.5
phenoxy         CCC(=O)Oc1ccccc1  C[CH]C(=O)Oc1ccccc1 + [H]  391.3
fluoro          CCC(=O)F          C[CH]C(=O)F + [H]          391.1
fluoromethyl    CCC(=O)CF         C[CH]C(=O)CF + [H]         378.9

Deprotonation enthalpy

substituent      molecule              product                  deprotonation enthalpy (kJ/mol)
cyano            N#CCS(=O)(=O)NCF      N#CCS(=O)(=O)[N-]CF      1363.9
methoxy          COCS(=O)(=O)NCF       COCS(=O)(=O)[N-]CF       1409.7
methoxycarbonyl  COC(=O)CS(=O)(=O)NCF  COC(=O)CS(=O)(=O)[N-]CF  1406.4
ethyl            CCCS(=O)(=O)NCF       CCCS(=O)(=O)[N-]CF       1414.7
amino            NCS(=O)(=O)NCF        NCS(=O)(=O)[N-]CF        1399.5
mercapto         O=S(=O)(CS)NCF        O=S(=O)(CS)[N-]CF        1394.6
formyl           O=CCS(=O)(=O)NCF      O=CCS(=O)(=O)[N-]CF      1383.2
dimethylamino    CN(C)CS(=O)(=O)NCF    CN(C)CS(=O)(=O)[N-]CF    1414.3

substituent        molecule                 product                     deprotonation enthalpy (kJ/mol)
phenyl             O=C(O)N(CO)c1ccccc1      O=C([O-])N(CO)c1ccccc1      1385.8
4-fluorophenyl     O=C(O)N(CO)c1ccc(F)cc1   O=C([O-])N(CO)c1ccc(F)cc1   1376.4
difluoromethyl     O=C(O)N(CO)C(F)F         O=C([O-])N(CO)C(F)F         1355.7
methoxymethyl      COCN(CO)C(=O)O           COCN(CO)C(=O)[O-]           1393.2
dimethylphosphino  CP(C)N(CO)C(=O)O         CP(C)N(CO)C(=O)[O-]         1383.1
H                  O=C(O)NCO                O=C([O-])NCO                1417.1
nitro              O=C(O)N(CO)[N+](=O)[O-]  O=C([O-])N(CO)[N+](=O)[O-]  1339.2
2-oxopropyl        CC(=O)CN(CO)C(=O)O       CC(=O)CN(CO)C(=O)[O-]       1381.9